Computed bond dissociation enthalpies (gas phase, 298.15 K, ±0.5 kcal/mol)

**C=C=CCNC(C)=O**

| bond | radicals formed | bond dissociation enthalpy (kcal/mol) |
| --- | --- | --- |
| N-H | C=C=CC[N]C(C)=O + hydrogen atom, [H] | 108.4 |
| C-H | [CH2]C(=O)NCC=C=C + hydrogen atom, [H] | 98.4 |
| C-N | C=C=CC[NH] + acetyl radical, C[C]=O | 96.8 |
| C-H | [CH]=C=CCNC(C)=O + hydrogen atom, [H] | 90.4 |
| C-H | C=C=[C]CNC(C)=O + hydrogen atom, [H] | 90.1 |
| C-C | C=C=CCN[C]=O + methyl radical, [CH3] | 88.4 |
| C-N | [CH2]C=C=C + CC([NH])=O | 82.6 |
| C-H | C=C=C[CH]NC(C)=O + hydrogen atom, [H] | 81.6 |
| C-C | [CH]=C=C + [CH2]NC(C)=O | 73.0 |

**C=C=CCOC(C)=O**

| bond | radicals formed | bond dissociation enthalpy (kcal/mol) |
| --- | --- | --- |
| C-O | C=C=CC[O] + acetyl radical, C[C]=O | 100.0 |
| C-H | [CH2]C(=O)OCC=C=C + hydrogen atom, [H] | 98.5 |
| C-C | C=C=CCO[C]=O + methyl radical, [CH3] | 94.3 |
| C-H | C=C=[C]COC(C)=O + hydrogen atom, [H] | 91.1 |
| C-H | [CH]=C=CCOC(C)=O + hydrogen atom, [H] | 90.5 |
| C-H | C=C=C[CH]OC(C)=O + hydrogen atom, [H] | 86.1 |
| C-C | [CH]=C=C + [CH2]OC(C)=O | 78.7 |
| C-O | [CH2]C=C=C + CC([O])=O | 75.6 |

**C=C=CCOC(F)(F)F**

| bond | radicals formed | bond dissociation enthalpy (kcal/mol) |
| --- | --- | --- |
| C-F | C=C=CCO[C](F)F + fluorine atom, [F] | 128.1 |
| C-O | C=C=CC[O] + F[C](F)F | 104.6 |
| C-H | C=C=[C]COC(F)(F)F + hydrogen atom, [H] | 91.5 |
| C-H | [CH]=C=CCOC(F)(F)F + hydrogen atom, [H] | 90.8 |
| C-H | C=C=C[CH]OC(F)(F)F + hydrogen atom, [H] | 87.0 |
| C-O | [CH2]C=C=C + [O]C(F)(F)F | 85.0 |
| C-C | [CH]=C=C + [CH2]OC(F)(F)F | 79.6 |

**C=C=CCP(C)C**

| bond | radicals formed | bond dissociation enthalpy (kcal/mol) |
| --- | --- | --- |
| C-H | [CH2]P(C)CC=C=C + hydrogen atom, [H] | 97.1 |
| C-H | [CH]=C=CCP(C)C + hydrogen atom, [H] | 89.1 |
| C-H | C=C=[C]CP(C)C + hydrogen atom, [H] | 86.5 |
| C-H | C=C=C[CH]P(C)C + hydrogen atom, [H] | 86.2 |
| C-C | [CH]=C=C + [CH2]P(C)C | 75.1 |
| C-P | C=C=CC[P]C + methyl radical, [CH3] | 74.5 |
| C-P | [CH2]C=C=C + C[P]C | 60.9 |